A relaxed molecule, calculated positions (Å). Atoms in the order of the SMILES, hydrogens last

# CC(=O)[C@@H]1COC(=O)[C@@H]1S

Double bonds: C2=O3, C7=O8

Angles: C1–C2–O3 123°, C1–C2–C4 117°, O3–C2–C4 121°, C2–C4–C5 114°, C2–C4–C9 117°, C5–C4–C9 102°, C4–C5–O6 105°, C5–O6–C7 111°, O6–C7–O8 124°, O6–C7–C9 109°, O8–C7–C9 127°, C4–C9–C7 102°, C4–C9–S10 110°, C7–C9–S10 108°

Positions:
C1 0.55 0.64 2.32
C2 0.02 1.16 1.01
O3 -0.69 2.14 0.93
C4 0.43 0.40 -0.24
C5 -0.12 0.98 -1.53
O6 -0.06 -0.11 -2.47
C7 -0.03 -1.30 -1.83
O8 -0.02 -2.35 -2.39
C9 -0.01 -1.06 -0.33
S10 -1.72 -1.25 0.29
H11 0.16 1.24 3.14
H12 1.64 0.68 2.31
H13 0.26 -0.40 2.45
H14 1.53 0.40 -0.27
H15 0.47 1.79 -1.93
H16 -1.16 1.29 -1.41
H17 0.64 -1.77 0.17
H18 -1.88 -2.48 -0.22